Computed proton affinities (isolated molecules, 298.15 K, from a machine-learned potential, ±2 kJ/mol):

CCOC1CCC1OC(F)(F)F:

ion formed,atom,proton affinity (kJ/mol)
CC[OH+]C1CCC1OC(F)(F)F,O,818.5

CCC1CC(=O)N(C(C)C)C1:

ion formed,atom,proton affinity (kJ/mol)
CCC1CC(=[OH+])N(C(C)C)C1,O,929.8

CN(C)c1cc2cccc(C(=O)O)c2[nH]1:

ion formed,atom,proton affinity (kJ/mol)
C[NH+](C)c1cc2cccc(C(=O)O)c2[nH]1,N,915.2
CN(C)c1cc2cccc(C(O)=[OH+])c2[nH]1,O,859.8